## Bond dissociation enthalpy by substituent (calculated, isolated molecules, 298.15 K, ±1.8 kJ/mol)

substituent	molecule	product	bond dissociation enthalpy (kJ/mol)
amino	CSCC(N)CN	CS[CH]C(N)CN + [H]	392.6
hydroxymethyl	CSCC(N)CCO	CS[CH]C(N)CCO + [H]	387.1
chloro	CSCC(N)CCl	CS[CH]C(N)CCl + [H]	394.7
carbamoyl	CSCC(N)CC(N)=O	CS[CH]C(N)CC(N)=O + [H]	393.5
hydroxy	CSCC(N)CO	CS[CH]C(N)CO + [H]	390.3
tert-butyl	CSCC(N)CC(C)(C)C	CS[CH]C(N)CC(C)(C)C + [H]	391.6
isopropyl	CSCC(N)CC(C)C	CS[CH]C(N)CC(C)C + [H]	395.0
cyclopropyl	CSCC(N)CC1CC1	CS[CH]C(N)CC1CC1 + [H]	393.3